# Bond dissociation enthalpies (calculated, isolated molecules, 298.15 K, ±2 kJ/mol)

## NC(=S)CC(F)(F)F

bond: radicals formed | bond dissociation enthalpy (kJ/mol)
C-F: NC(=S)C[C](F)F + [F] (fluorine atom) | 529
C-N: [NH2] (amino radical) + FC(F)(F)C[C]=S | 413
N-H: [NH]C(=S)CC(F)(F)F + [H] (hydrogen atom) | 402
C-H: NC(=S)[CH]C(F)(F)F + [H] (hydrogen atom) | 388
C-C: [CH2]C(N)=S + F[C](F)F | 371
C-C: N[C]=S + [CH2]C(F)(F)F | 356

## COCNC(=O)C(N)Cc1ccccc1

C-H: COCNC(=O)C(N)Cc1cc[c]cc1 + [H] (hydrogen atom) | 472
C-H: COCNC(=O)C(N)Cc1c[c]ccc1 + [H] (hydrogen atom) | 470
N-H: COC[N]C(=O)C(N)Cc1ccccc1 + [H] (hydrogen atom) | 470
C-H: COCNC(=O)C(N)Cc1[c]cccc1 + [H] (hydrogen atom) | 467
C-C: [CH2]C(N)C(=O)NCOC + [c]1ccccc1 (phenyl radical) | 441
N-H: COCNC(=O)C([NH])Cc1ccccc1 + [H] (hydrogen atom) | 426
C-N: [CH2]OC + [NH]C(=O)C(N)Cc1ccccc1 | 418
C-N: COC[NH] + NC([C]=O)Cc1ccccc1 | 418
C-H: [CH2]OCNC(=O)C(N)Cc1ccccc1 + [H] (hydrogen atom) | 406
C-H: CO[CH]NC(=O)C(N)Cc1ccccc1 + [H] (hydrogen atom) | 399
C-H: COCNC(=O)C(N)[CH]c1ccccc1 + [H] (hydrogen atom) | 386
C-H: COCNC(=O)[C](N)Cc1ccccc1 + [H] (hydrogen atom) | 362
C-N: COCNC(=O)[CH]Cc1ccccc1 + [NH2] (amino radical) | 357
C-O: [CH3] (methyl radical) + NC(Cc1ccccc1)C(=O)NC[O] | 355
C-C: COCN[C]=O + N[CH]Cc1ccccc1 | 352
C-O: C[O] (methoxy radical) + [CH2]NC(=O)C(N)Cc1ccccc1 | 345
C-C: COCNC(=O)[CH]N + [CH2]c1ccccc1 (benzyl radical) | 294